Conformers, computed (gas phase, atoms numbered as in the SMILES, hydrogens last, machine-learned potential, ±0.1 kcal/mol):

CC(=O)[SiH2]OCc1ccc(C(F)(F)F)cc1

{"conformer": "1", "shape": "C1-C2-Si4-O5 170°; C2-Si4-O5-C6 53°; Si4-O5-C6-C7 44°; O5-C6-C7-C8 71°; C9-C10-C11-F12 38°", "relative_energy_kcal_per_mol": 0.00}
{"conformer": "2", "shape": "C1-C2-Si4-O5 165°; C2-Si4-O5-C6 54°; Si4-O5-C6-C7 48°; O5-C6-C7-C8 -106°; C9-C10-C11-F12 -23°", "relative_energy_kcal_per_mol": 0.03}
{"conformer": "3", "shape": "C1-C2-Si4-O5 -27°; C2-Si4-O5-C6 -82°; Si4-O5-C6-C7 72°; O5-C6-C7-C8 84°; C9-C10-C11-F12 43°", "relative_energy_kcal_per_mol": 0.07}
{"conformer": "4", "shape": "C1-C2-Si4-O5 -107°; C2-Si4-O5-C6 -49°; Si4-O5-C6-C7 105°; O5-C6-C7-C8 -119°; C9-C10-C11-F12 164°", "relative_energy_kcal_per_mol": 1.30}

CC(=O)[SiH2]OCc1ccc([N+](=O)[O-])cc1

{"conformer": "1", "shape": "C1-C2-Si4-O5 168°; C2-Si4-O5-C6 53°; Si4-O5-C6-C7 46°; O5-C6-C7-C8 -105°; C9-C10-N11-O12 -178°", "relative_energy_kcal_per_mol": 0.00}
{"conformer": "2", "shape": "C1-C2-Si4-O5 161°; C2-Si4-O5-C6 53°; Si4-O5-C6-C7 49°; O5-C6-C7-C8 72°; C9-C10-N11-O12 0°", "relative_energy_kcal_per_mol": 0.03}
{"conformer": "3", "shape": "C1-C2-Si4-O5 -6°; C2-Si4-O5-C6 -89°; Si4-O5-C6-C7 75°; O5-C6-C7-C8 76°; C9-C10-N11-O12 0°", "relative_energy_kcal_per_mol": 0.60}
{"conformer": "4", "shape": "C1-C2-Si4-O5 166°; C2-Si4-O5-C6 63°; Si4-O5-C6-C7 166°; O5-C6-C7-C8 174°; C9-C10-N11-O12 179°", "relative_energy_kcal_per_mol": 0.70}
{"conformer": "5", "shape": "C1-C2-Si4-O5 -102°; C2-Si4-O5-C6 -46°; Si4-O5-C6-C7 100°; O5-C6-C7-C8 55°; C9-C10-N11-O12 -178°", "relative_energy_kcal_per_mol": 1.12}

CC(=O)[SiH2]OCc1ccncc1

{"conformer": "1", "shape": "C1-C2-Si4-O5 171°; C2-Si4-O5-C6 53°; Si4-O5-C6-C7 45°; O5-C6-C7-C8 72°", "relative_energy_kcal_per_mol": 0.00}
{"conformer": "2", "shape": "C1-C2-Si4-O5 175°; C2-Si4-O5-C6 52°; Si4-O5-C6-C7 45°; O5-C6-C7-C8 -105°", "relative_energy_kcal_per_mol": 0.00}
{"conformer": "3", "shape": "C1-C2-Si4-O5 8°; C2-Si4-O5-C6 88°; Si4-O5-C6-C7 -76°; O5-C6-C7-C8 -74°", "relative_energy_kcal_per_mol": 0.16}
{"conformer": "4", "shape": "C1-C2-Si4-O5 161°; C2-Si4-O5-C6 64°; Si4-O5-C6-C7 171°; O5-C6-C7-C8 177°", "relative_energy_kcal_per_mol": 0.53}
{"conformer": "5", "shape": "C1-C2-Si4-O5 83°; C2-Si4-O5-C6 44°; Si4-O5-C6-C7 -89°; O5-C6-C7-C8 -52°", "relative_energy_kcal_per_mol": 0.73}

CC(C)(C)CO[SiH2]C(=O)O

{"conformer": "1", "shape": "C1-C2-C5-O6 60°; C2-C5-O6-Si7 -152°; C5-O6-Si7-C8 63°; O6-Si7-C8-O9 -16°; Si7-C8-O10-H24 178°", "relative_energy_kcal_per_mol": 0.00}
{"conformer": "2", "shape": "C1-C2-C5-O6 61°; C2-C5-O6-Si7 173°; C5-O6-Si7-C8 64°; O6-Si7-C8-O9 -11°; Si7-C8-O10-H24 179°", "relative_energy_kcal_per_mol": 0.04}
{"conformer": "3", "shape": "C1-C2-C5-O6 -180°; C2-C5-O6-Si7 172°; C5-O6-Si7-C8 -66°; O6-Si7-C8-O9 -173°; Si7-C8-O10-H24 -180°", "relative_energy_kcal_per_mol": 0.32}
{"conformer": "4", "shape": "C1-C2-C5-O6 61°; C2-C5-O6-Si7 -177°; C5-O6-Si7-C8 -179°; O6-Si7-C8-O9 5°; Si7-C8-O10-H24 -179°", "relative_energy_kcal_per_mol": 1.83}